Reaction enthalpies from bond strengths, computed (gas phase, 298.15 K, bond dissociation enthalpies in kJ/mol, ±2 kJ/mol):

Cc1csc(C(N)=O)n1 + O -> NC(=O)c1nc(O)cs1 + C
Broken: C-C in Cc1csc(C(N)=O)n1 449.2, O-H in O 496.4
Formed: C-O in NC(=O)c1nc(O)cs1 482.3, C-H in C 438.0
ΔH = 945.6 - 920.3 = 25.3 kJ/mol